Mushroom cut from silicon carbide, C13H30Si15, heated, 1.5 ps at each temperature, calculated

{"temperature (K)": "300", "bonds left from before heating": "100%", "pieces": "1", "outcome": "holds its shape"}
{"temperature (K)": "700", "bonds left from before heating": "100%", "pieces": "1", "outcome": "holds its shape"}
{"temperature (K)": "1100", "bonds left from before heating": "100%", "pieces": "1", "outcome": "holds its shape"}
{"temperature (K)": "1600", "bonds left from before heating": "100%", "pieces": "1", "outcome": "holds its shape"}
{"temperature (K)": "2200", "bonds left from before heating": "100%", "pieces": "1", "outcome": "holds its shape"}

Relaxed (Å):
Si (-4.31, 0.04, 8.76); C (-3.29, -1.09, 7.67); C (-3.19, 1.20, 9.72); Si (-2.20, -2.18, 8.73); Si (-2.21, -0.11, 6.50); Si (-1.91, 0.31, 10.79); Si (-2.10, 2.18, 8.55); C (-1.07, -3.25, 7.66); C (-1.04, -1.11, 5.42); C (-1.10, -1.10, 9.81); C (-1.12, 0.94, 7.57); C (-0.60, 3.08, 9.28); Si (-0.03, -4.37, 8.72); Si (0.01, -2.21, 6.51); Si (-0.05, -2.21, 10.89); Si (0.01, 0.06, 4.40); Si (0.02, -0.11, 8.67); Si (-0.06, 2.15, 6.64); Si (-0.16, 1.90, 10.74); C (1.05, -3.26, 9.79); C (1.14, -1.14, 7.58); C (1.07, 1.13, 5.54); C (1.12, 0.91, 9.83); C (0.58, 3.10, 8.17); Si (2.17, -2.26, 8.66); Si (2.20, 0.06, 6.58); Si (2.07, 2.17, 8.87); C (3.16, 1.26, 7.64); H (-5.26, 0.82, 7.93); H (-5.11, -0.78, 9.71); H (-3.98, -1.74, 7.11); H (-3.80, 1.85, 10.35); H (-3.04, -3.07, 9.57); H (-3.05, 0.76, 5.64); H (-2.46, -0.16, 12.08); H (-2.93, 3.03, 7.66); H (-1.72, -3.87, 7.02); H (-1.60, -1.75, 4.73); H (-0.81, 4.09, 9.62); H (0.82, -5.25, 7.89); H (-0.88, -5.23, 9.58); H (0.83, -3.12, 5.67); H (0.75, -1.41, 11.84); H (-0.93, -3.10, 11.70); H (0.91, -0.72, 3.51); H (-0.85, 0.91, 3.55); H (-0.87, 3.05, 5.79); H (0.28, 2.58, 11.98); H (1.68, -3.89, 10.43); H (1.69, 1.77, 4.90); H (1.72, 0.23, 10.44); H (0.82, 4.13, 7.92); H (3.13, -1.47, 9.47); H (2.97, -3.18, 7.82); H (3.11, -0.72, 5.71); H (2.90, 3.05, 9.74); H (3.93, 0.75, 8.22); H (3.68, 1.95, 6.97)